**Calculated conformers of CN(CC1CC1)C(=O)CS (isolated molecules, atoms numbered as in the SMILES, hydrogens last, ±0.004 eV)**

conformer: shape | ΔE (eV)
1: C1-N2-C3-C4 71°; N2-C3-C4-C5 79°; C1-N2-C7-O8 -176°; N2-C7-C9-S10 80°; C7-C9-S10-H23 53° | 0.000
2: C1-N2-C3-C4 -80°; N2-C3-C4-C5 -151°; C1-N2-C7-O8 175°; N2-C7-C9-S10 81°; C7-C9-S10-H23 53° | 0.006
3: C1-N2-C3-C4 64°; N2-C3-C4-C5 -159°; C1-N2-C7-O8 2°; N2-C7-C9-S10 83°; C7-C9-S10-H23 57° | 0.008
4: C1-N2-C3-C4 81°; N2-C3-C4-C5 -154°; C1-N2-C7-O8 -173°; N2-C7-C9-S10 80°; C7-C9-S10-H23 54° | 0.015
5: C1-N2-C3-C4 82°; N2-C3-C4-C5 149°; C1-N2-C7-O8 -180°; N2-C7-C9-S10 170°; C7-C9-S10-H23 12° | 0.034